Bonds broken and formed (computed, isolated molecules, 298.15 K, bond dissociation enthalpies in kcal/mol, machine-learned potential, ±0.5 kcal/mol)

CCC1C=CCCC1 + [H][H] -> CC + C1=CCCCC1
Broken: C-C in CCC1C=CCCC1 72.4, H-H in [H][H] 104.1
Formed: C-H in CC 101.0, C-H in C1=CCCCC1 83.9
ΔH = 176.5 - 184.9 = -8.4 kcal/mol

FC1CCCC1 + ClCl -> Cl + FC1(Cl)CCCC1
Broken: H-C in FC1CCCC1 98.4, Cl-Cl in ClCl 57.8
Formed: H-Cl in Cl 103.0, C-Cl in FC1(Cl)CCCC1 85.5
ΔH = 156.2 - 188.5 = -32.3 kcal/mol

C#CCC1COCO1 + CCl -> C + C#CCC1COC(Cl)O1
Broken: H-C in C#CCC1COCO1 93.8, C-Cl in CCl 83.6
Formed: H-C in C 104.7, C-Cl in C#CCC1COC(Cl)O1 84.8
ΔH = 177.4 - 189.5 = -12.1 kcal/mol